Geometry, computed (isolated molecules, Å, at the energy minimum)

Cc1ccc(/C=C/[C@@H]2C[C@H]2CF)cc1, C13H15F

29
C13H15F
H 3.775 1.074 -0.702
H 4.541 0.785 -3.539
H 1.324 1.395 -4.186
C -3.237 -2.581 2.787
C 2.808 0.998 -1.182
H -1.420 0.250 3.662
C -2.069 -1.659 2.741
H 1.829 0.438 0.626
H -2.980 -0.492 1.098
F -3.419 -3.075 4.075
H -3.228 0.062 3.513
H -3.100 -3.440 2.131
H -1.694 0.186 -0.841
C 1.703 0.635 -0.430
H -4.152 -2.057 2.507
C 3.908 1.654 -3.354
C -0.835 -0.200 1.017
C -2.248 -0.237 3.169
C 0.435 0.535 -1.017
H 4.512 2.393 -2.829
C -2.085 -0.557 1.703
H 3.622 2.070 -4.317
H -0.642 0.752 -2.856
C 2.698 1.276 -2.548
C -0.770 0.161 -0.271
C 1.440 1.180 -3.132
H 0.066 -0.245 1.619
H -1.108 -2.116 2.935
C 0.328 0.816 -2.379

Rotational constants (GHz): 2.751, 0.196, 0.191

Cc1ccc(/C=C/[C@@H]2C[C@@H]2F)cc1, C12H13F

26
C12H13F
H -3.177 0.595 4.085
C -2.156 0.263 4.266
F -0.026 0.932 -4.359
H -2.334 1.643 1.929
H -0.378 -1.722 3.693
H 0.831 -2.116 1.587
C -0.542 -1.062 2.851
H 1.286 -1.648 -0.672
H 2.159 1.824 -3.300
C -1.632 0.821 1.862
C 0.771 0.053 -1.761
C 0.141 -1.285 1.660
H 1.217 -0.460 -5.158
C 2.307 0.828 -3.688
H 2.047 -1.254 -2.929
C -1.436 -0.003 2.974
H 3.284 0.622 -4.098
C -0.953 0.601 0.675
C -0.044 -0.456 0.552
C 1.566 -0.286 -2.951
H -1.142 1.252 -0.168
H -1.653 1.044 4.837
H 0.221 0.986 -1.800
C 0.713 -0.727 -0.674
H -2.192 -0.631 4.885
C 1.121 0.188 -4.300

Rotational constants (GHz): 2.577, 0.286, 0.266

Cc1ccc(/C=C/[C@@H]2C[C@H]2F)cc1, C12H13F

26
C12H13F
C -0.396 -2.464 1.496
H 2.332 -3.229 3.354
C 1.080 -0.166 1.037
H 0.537 2.024 -3.533
H -1.765 -1.688 0.043
H -0.978 -3.361 1.663
C 1.253 -3.274 3.223
H 0.793 -3.078 4.193
C 0.789 -2.273 2.203
H 2.452 -0.947 2.478
H 1.682 0.715 0.859
H -1.856 1.302 -3.087
H 0.984 -4.287 2.930
H 0.666 2.227 -0.267
C -0.118 -0.348 0.338
C -0.205 2.758 -3.257
C -0.840 -1.519 0.580
H -2.374 3.041 -3.298
H -0.907 3.805 -1.503
C -0.642 0.624 -0.628
C -0.713 2.798 -1.852
C 1.520 -1.110 1.952
C -0.174 1.859 -0.846
H -1.507 0.292 -1.193
C -1.607 2.347 -2.990
F -0.008 3.951 -3.895

Rotational constants (GHz): 3.197, 0.265, 0.251

Cc1ccc(/C=C/[C@@H]2C[C@@H]2N)cc1, C12H15N

28
C12H15N
C 1.254 -2.847 1.415
H 1.526 -0.974 2.418
C 0.197 0.714 0.858
H -2.553 3.223 -0.544
H 1.834 -3.398 2.145
C 0.906 -4.997 0.145
H 0.997 -5.507 1.102
H -0.023 3.342 1.230
H 0.475 3.324 -2.437
H -0.816 -0.873 -1.162
H -0.894 4.137 -2.796
H -2.123 4.551 0.641
H -0.923 1.236 -0.853
C -0.529 3.017 0.331
C 0.340 -0.730 0.650
N -0.480 3.485 -2.145
H -0.508 -3.283 -1.427
C 1.081 -1.477 1.569
C -0.523 4.012 -0.808
H 1.819 -5.189 -0.420
H 0.006 4.937 -0.603
C -1.781 3.784 -0.037
C -0.054 -2.779 -0.582
C -0.229 -1.412 -0.431
H 0.079 -5.446 -0.403
C 0.693 -3.523 0.335
H 0.673 1.100 1.754
C -0.444 1.576 0.057

Rotational constants (GHz): 2.559, 0.291, 0.273

Cc1ccc(/C=C\[C@@H]2C[C@H]2N)cc1, C12H15N

28
C12H15N
H 0.526 0.854 2.609
H -1.269 0.595 0.955
C 2.656 -0.776 3.060
C -1.880 1.013 -1.545
H 2.917 0.269 3.214
C -0.483 -1.216 0.109
C -1.534 -1.401 -0.903
H 0.270 0.753 -1.889
H -2.927 -0.758 -2.302
H -1.801 -2.432 -1.111
C 1.579 -0.921 2.023
H 0.308 2.383 -0.057
C -0.471 -0.132 0.993
H -2.490 1.605 -0.874
C 1.560 -2.008 1.152
C -0.477 1.520 -1.708
H 2.349 -2.747 1.205
N -0.102 2.674 -0.936
C -1.475 1.733 -2.808
C 0.541 -2.160 0.219
H 3.556 -1.315 2.768
C 0.544 0.010 1.931
H -1.840 2.739 -2.944
C -2.161 -0.443 -1.602
H -1.365 1.142 -3.705
H 0.545 -3.015 -0.445
H 2.326 -1.177 4.019
H 0.598 3.214 -1.427

Rotational constants (GHz): 1.488, 0.500, 0.411

Cc1ccc(/C=C/[C@@H]2C[C@H]2P(C)C)cc1, C14H19P

34
C14H19P
H -2.917 1.728 -0.801
C 1.235 -1.251 -1.866
H 3.280 -3.806 -4.300
H 0.377 3.397 2.573
H 1.017 -0.220 -2.107
H -0.237 3.419 4.238
C -0.280 2.894 3.284
H -0.607 0.613 -0.989
C 1.849 -3.887 -1.283
H 0.506 -3.670 0.373
H -0.621 -1.702 1.006
C 2.121 -1.956 -2.663
H -2.285 5.199 3.212
H -3.852 1.569 0.760
C -0.864 0.048 -0.097
H -2.081 0.113 1.697
H 4.455 -3.751 -2.992
H 2.080 -4.918 -1.047
P -2.017 2.841 2.691
C 0.629 -1.854 -0.757
H 3.337 -5.106 -3.108
H -1.434 5.001 1.667
H 2.574 -1.467 -3.516
C -0.326 -1.160 0.113
C 2.446 -3.288 -2.388
H -3.189 4.753 1.764
H -0.985 2.700 0.420
C 3.431 -4.031 -3.245
C -2.245 4.619 2.290
C -1.734 2.194 1.021
C -1.815 0.691 0.820
C -2.889 1.589 0.270
C 0.959 -3.182 -0.480
H 0.080 1.878 3.440

Rotational constants (GHz): 1.670, 0.157, 0.156